**Conformers, calculated (gas phase, atoms numbered as in the SMILES, hydrogens last, ±0.4 kJ/mol)**

NC(=O)N(C(=O)c1c[nH]nn1)[C@H]1CCCCCO1:

conformer: shape | energy above the lowest (kJ/mol)
1: H19-N1-C2-O3 3°; N1-C2-N4-C5 9°; C2-N4-C5-O6 -13°; N4-C5-C7-C8 159°; C2-N4-C12-C13 -73°; hydrogen bond N1-H···O6 1.82 Å | 0.00
2: H19-N1-C2-O3 167°; N1-C2-N4-C5 0°; C2-N4-C5-O6 18°; N4-C5-C7-C8 -155°; C2-N4-C12-C13 85°; hydrogen bond N1-H···O6 1.85 Å | 8.20
3: H19-N1-C2-O3 178°; N1-C2-N4-C5 10°; C2-N4-C5-O6 -13°; N4-C5-C7-C8 159°; C2-N4-C12-C13 -72°; hydrogen bond N1-H···O6 1.82 Å | 12.69
4: H19-N1-C2-O3 168°; N1-C2-N4-C5 -1°; C2-N4-C5-O6 20°; N4-C5-C7-C8 -152°; C2-N4-C12-C13 85°; hydrogen bond N1-H···O6 1.86 Å | 16.48
5: H19-N1-C2-O3 174°; N1-C2-N4-C5 15°; C2-N4-C5-O6 -12°; N4-C5-C7-C8 165°; C2-N4-C12-C13 -68°; hydrogen bond N1-H···O6 1.83 Å | 19.23

FC(F)CC[C@H](Br)c1cccs1:

1: F1-C2-C4-C5 -179°; C2-C4-C5-C6 179°; C4-C5-C6-Br7 -174°; C5-C6-C8-C9 -129° | 0.00
2: F1-C2-C4-C5 61°; C2-C4-C5-C6 180°; C4-C5-C6-Br7 -64°; C5-C6-C8-C9 -132° | 0.82
3: F1-C2-C4-C5 176°; C2-C4-C5-C6 74°; C4-C5-C6-Br7 -178°; C5-C6-C8-C9 -123° | 1.26
4: F1-C2-C4-C5 -171°; C2-C4-C5-C6 -52°; C4-C5-C6-Br7 -56°; C5-C6-C8-C9 -131° | 1.46
5: F1-C2-C4-C5 -59°; C2-C4-C5-C6 -180°; C4-C5-C6-Br7 -173°; C5-C6-C8-C9 39° | 2.76

COC(=O)N(B(O)O)S(=O)(=O)c1nnn[nH]1:

1: C1-O2-C3-O4 -6°; O2-C3-N5-B6 -54°; C3-N5-B6-O7 -7°; N5-B6-O7-H20 -179°; N5-B6-O8-H21 -2°; hydrogen bond O8-H···O10 1.89 Å; hydrogen bond N16-H···O4 2.03 Å | 0.00
2: C1-O2-C3-O4 3°; O2-C3-N5-B6 -159°; C3-N5-B6-O7 171°; N5-B6-O7-H20 4°; N5-B6-O8-H21 -3°; hydrogen bond O7-H···O11 1.84 Å; hydrogen bond O8-H···O4 1.81 Å | 2.21
3: C1-O2-C3-O4 2°; O2-C3-N5-B6 25°; C3-N5-B6-O7 170°; N5-B6-O7-H20 1°; N5-B6-O8-H21 -4°; hydrogen bond O7-H···O10 1.81 Å | 7.82
4: C1-O2-C3-O4 -169°; O2-C3-N5-B6 73°; C3-N5-B6-O7 -6°; N5-B6-O7-H20 179°; N5-B6-O8-H21 4°; hydrogen bond O8-H···O10 1.94 Å; hydrogen bond N16-H···O4 1.97 Å | 23.15

OCc1ccnc2ncnnc12:

1: H13-O1-C2-C3 -65°; O1-C2-C3-C4 -125°; hydrogen bond O1-H···N11 2.17 Å | 0.00
2: H13-O1-C2-C3 -179°; O1-C2-C3-C4 0° | 3.33